## Calculated electron affinities of radicals (isolated molecules, 298.15 K, from a machine-learned potential, ±1.8 kJ/mol)

{"radical": "C=CCCC[S]", "anion": "C=CCCC[S-]", "electron_affinity_kj_per_mol": 202}